Computed enthalpies of isomers of C13H25N5O4 (gas phase, 298.15 K, ±1.3 kJ/mol)

isomer                                           relative enthalpy (kJ/mol)
CCO[C@@H]1CCC[C@@H](OCn2nc(O)nc2N(C)C)[C@H]1NO   0.0
CCO[C@@H]1CCC[C@H](OCn2nc(O)nc2N(C)C)[C@@H]1NO   7.8
CCO[C@@H]1CCC[C@@H](OCn2nc(O)nc2N(C)C)[C@@H]1NO  9.9
CCO[C@@H]1CCC[C@H](OCn2nc(O)nc2N(C)C)[C@H]1NO    14.7